## Calculated bond lengths and angles of CBc1ccco1 (gas phase, atoms numbered as in the SMILES, hydrogens last)

bond,length (Å)
C1-B2,1.559
B2-C3,1.521
C3:C4,1.375
C4:C5,1.418
C5:C6,1.362
C6:O7,1.342
O7:C3,1.384
C1-H8,1.094
C1-H9,1.093
C1-H10,1.087
B2-H11,1.194
C4-H12,1.076
C5-H13,1.075
C6-H14,1.075

angle,value (degrees)
C1-B2-C3,123.3
B2-C3-C4,132.0
B2-C3-O7,120.1
C4-C3-O7,107.9
C3-C4-C5,107.8
C4-C5-C6,105.3
C5-C6-O7,111.4
C6-O7-C3,107.5